## Isomers (computed, gas phase, 298.15 K)

### C11H13BrN2 (±0.2 kcal/mol)

isomer,ΔH relative to the lowest isomer listed (kcal/mol)
C=C[C@H](N/C=C/Br)c1ccc(N)cc1,2.5
C=C[C@H](N/C=C\Br)c1ccc(N)cc1,0.0

### C14H20FN5O (±0.3 kcal/mol)

isomer,ΔH relative to the lowest isomer listed (kcal/mol)
C=C[C@H](N[C@@H]1OCN[C@]2(N)CCC[C@]12F)c1ccncn1,2.1
C=C[C@H](N[C@H]1OCN[C@@]2(N)CCC[C@]12F)c1ccncn1,1.4
C=C[C@H](N[C@H]1OCN[C@]2(N)CCC[C@@]12F)c1ccncn1,1.9
C=C[C@H](N[C@H]1OCN[C@]2(N)CCC[C@]12F)c1ccncn1,0.0

### C16H17N3O3S (±1 kcal/mol)

isomer,ΔH relative to the lowest isomer listed (kcal/mol)
C[C@H](c1ccc(Cc2ccncc2)cc1[N+](=O)[O-])[C@H](S)/C=N/O,117.3
C[C@H](c1nccc(C(=O)O)n1)c1snc2c1C[C@H](CC=O)CC2,2.8
NC(=O)[C@H]1c2cncnc2S[C@@H](COc2ccccc2)C[C@@H]1O,14.5
NC(=O)[C@H]1C[C@H](S)[C@H]2Oc3[nH]ccc3[C@H]2[C@@H]1/N=C/c1ccco1,44.7
Cc1ccc2ccc(O[C@H](C)c3nc(S(C)(=O)=O)n[nH]3)cc2c1,29.8
NC(=O)c1cccc(S(=O)(=O)Nc2ccc3c(c2)CCCC3)n1,0.0
O=C(Nc1cccc2cnccc12)N[C@H]1CO[C@H]2COCS[C@@H]12,18.9
CC(=O)N[C@H]1Cc2nocc2SC[C@H]1C(=O)Nc1ccccc1,22.8

### C3H9OP (±0.2 kcal/mol)

isomer,ΔH relative to the lowest isomer listed (kcal/mol)
CCC[P@H]O,30.1
CP(C)(C)=O (trimethylphosphine oxide),0.0
COC[P@H]C,57.9
COCCP,59.0
CC[P@H]OC,42.7
C[P@H]CCO,46.6

### C15H18FN3O3 (±0.9 kcal/mol)

isomer,ΔH relative to the lowest isomer listed (kcal/mol)
CC(=O)[C@]12C[C@H](F)c3ncncc3[C@H]1CCC[C@]2(N)C(=O)O,0.0
CCO[C@]12CC[C@@]1(C(=O)Nc1cccc(C=O)c1)N[C@@H](F)N2,30.6
CN[C@]1(C#Cn2cc(O)nc2F)CCC(C(C)=O)(C(C)=O)C1,80.0

### C8H8F2O (±0.5 kcal/mol)

isomer,ΔH relative to the lowest isomer listed (kcal/mol)
O[C@H](F)Cc1ccc(F)cc1,0.0
COc1cccc(C(F)F)c1,12.4
C#CCCC(=O)/C=C/C(F)F,57.9